Heats of reaction, computed (isolated molecules, 298.15 K, machine-learned potential, ±2 kJ/mol)

{"reaction": "CC(C)CC(O)(O)CF = CC(C)CC(=O)CF + O", "delta_h_kj_per_mol": 21}
{"reaction": "CC(C)CC=O + CCF = CC(C)CC(=O)CF + C", "delta_h_kj_per_mol": -25}
{"reaction": "CC(C)CC(CF)=NO + O = CC(C)CC(=O)CF + NO", "delta_h_kj_per_mol": 46}
{"reaction": "CC(C)CC(O)(C#N)CF = CC(C)CC(=O)CF + C#N", "delta_h_kj_per_mol": 46}